Electron affinities of radicals (calculated, gas phase, 298.15 K, machine-learned potential, ±0.02 eV)

radical	anion	electron affinity (eV)
CC(=O)N[CH]C(=O)C(=O)CC(=O)O	CC(=O)N[CH-]C(=O)C(=O)CC(=O)O	2.486
CC(=O)NCC(=O)C(=O)[CH]C(=O)O	CC(=O)NCC(=O)C(=O)[CH-]C(=O)O	4.074
CC(=O)NCC(=O)C(=O)CC([O])=O	CC(=O)NCC(=O)C(=O)CC(=O)[O-]	4.640